# Calculated effects of one substituent (gas phase, 298.15 K, machine-learned potential, ±0.03 eV)

## Addition of bromine to the C=C bond with BrBr

substituent: molecule; product; reaction enthalpy (eV)
H: C=CCOC(=O)CC(F)F; O=C(CC(F)F)OCC(Br)CBr; -1.262
trimethylsilyl: C=CC(OC(=O)CC(F)F)[Si](C)(C)C; C[Si](C)(C)C(OC(=O)CC(F)F)C(Br)CBr; -1.214
trifluoromethoxy: C=CC(OC(=O)CC(F)F)OC(F)(F)F; O=C(CC(F)F)OC(OC(F)(F)F)C(Br)CBr; -1.177
chloromethyl: C=CC(CCl)OC(=O)CC(F)F; O=C(CC(F)F)OC(CCl)C(Br)CBr; -1.174
fluoro: C=CC(F)OC(=O)CC(F)F; O=C(CC(F)F)OC(F)C(Br)CBr; -1.151

## Bond dissociation enthalpy

substituent: molecule; product; bond dissociation enthalpy (eV)
mercapto: SCOCOCS; [CH2]S + [O]COCS; 3.418
vinyl: C=CCOCOCS; C=CCOC[O] + [CH2]S; 3.443
difluoromethyl: FC(F)COCOCS; [O]COCC(F)F + [CH2]S; 3.448
H: COCOCS; COC[O] + [CH2]S; 3.455
4-cyanophenyl: N#Cc1ccc(COCOCS)cc1; N#Cc1ccc(COC[O])cc1 + [CH2]S; 3.458

## Deprotonation enthalpy

substituent: molecule; product; deprotonation enthalpy (eV)
formyl: O=CCNS(=O)(=O)c1cccc(Cl)c1; O=CC[N-]S(=O)(=O)c1cccc(Cl)c1; 14.380
fluoro: O=S(=O)(NCF)c1cccc(Cl)c1; O=S(=O)([N-]CF)c1cccc(Cl)c1; 14.396
hydroxymethyl: O=S(=O)(NCCO)c1cccc(Cl)c1; O=S(=O)([N-]CCO)c1cccc(Cl)c1; 14.443
methyl: CCNS(=O)(=O)c1cccc(Cl)c1; CC[N-]S(=O)(=O)c1cccc(Cl)c1; 14.725
H: CNS(=O)(=O)c1cccc(Cl)c1; C[N-]S(=O)(=O)c1cccc(Cl)c1; 14.748